Enthalpies of homolysis (computed, gas phase, 298.15 K, some bonds left out, ±2 kJ/mol):

**CN=C(COc1ccccc1)C(=O)OC**

bond: radicals formed | enthalpy of homolysis (kJ/mol)
C-H: CN=C(COc1cc[c]cc1)C(=O)OC + [H] | 476
C-H: CN=C(COc1[c]cccc1)C(=O)OC + [H] | 475
C-H: CN=C(COc1c[c]ccc1)C(=O)OC + [H] | 471
C-O: CN=C(C[O])C(=O)OC + [c]1ccccc1 | 426
C-H: [CH2]OC(=O)C(COc1ccccc1)=NC + [H] | 417
C-O: CN=C([C]=O)COc1ccccc1 + C[O] | 407
C-C: CN=[C]COc1ccccc1 + CO[C]=O | 365
C-H: CN=C([CH]Oc1ccccc1)C(=O)OC + [H] | 358
C-H: [CH2]N=C(COc1ccccc1)C(=O)OC + [H] | 357
C-C: CN=[C]C(=O)OC + [CH2]Oc1ccccc1 | 351
C-N: [CH3] + COC(=O)C(=[N])COc1ccccc1 | 313
C-O: [CH2]C(=NC)C(=O)OC + [O]c1ccccc1 | 228

**CN=C(COc1ccccc1)N(C)C**

C-H: CN=C(COc1cc[c]cc1)N(C)C + [H] | 475
C-H: CN=C(COc1c[c]ccc1)N(C)C + [H] | 471
C-H: CN=C(COc1[c]cccc1)N(C)C + [H] | 470
C-O: CN=C(C[O])N(C)C + [c]1ccccc1 | 422
C-H: [CH2]N(C)C(COc1ccccc1)=NC + [H] | 384
C-H: CN=C([CH]Oc1ccccc1)N(C)C + [H] | 376
C-H: [CH2]N=C(COc1ccccc1)N(C)C + [H] | 362
C-N: CN=[C]COc1ccccc1 + C[N]C | 355
C-C: CN=[C]N(C)C + [CH2]Oc1ccccc1 | 345
C-N: C[N]C(COc1ccccc1)=NC + [CH3] | 312
C-N: [CH3] + CN(C)C(=[N])COc1ccccc1 | 312
C-O: [CH2]C(=NC)N(C)C + [O]c1ccccc1 | 242

**CN=C(CP(C)C)[N+](=O)[O-]**

C-H: [CH2]P(C)CC(=NC)[N+](=O)[O-] + [H] | 410
C-C: CN=[C][N+](=O)[O-] + [CH2]P(C)C | 377
C-H: [CH2]N=C(CP(C)C)[N+](=O)[O-] + [H] | 365
C-H: CN=C([CH]P(C)C)[N+](=O)[O-] + [H] | 365
C-N: [CH3] + CP(C)CC(=[N])[N+](=O)[O-] | 330
C-P: CN=C(C[P]C)[N+](=O)[O-] + [CH3] | 312
C-P: [CH2]C(=NC)[N+](=O)[O-] + C[P]C | 271
C-N: CN=[C]CP(C)C + O=[N+][O-] | 234

**CN=C(CS(C)(=O)=O)C(C)=O**

C-H: [CH2]S(=O)(=O)CC(=NC)C(C)=O + [H] | 436
C-H: CN=C([CH]S(C)(=O)=O)C(C)=O + [H] | 408
C-H: [CH2]C(=O)C(CS(C)(=O)=O)=NC + [H] | 401
C-C: CN=[C]C(C)=O + [CH2]S(C)(=O)=O | 381
C-C: CN=C([C]=O)CS(C)(=O)=O + [CH3] | 369
C-H: [CH2]N=C(CS(C)(=O)=O)C(C)=O + [H] | 349
C-C: CN=[C]CS(C)(=O)=O + C[C]=O | 345
C-N: [CH3] + CC(=O)C(=[N])CS(C)(=O)=O | 316
C-S: CN=C(C[S](=O)=O)C(C)=O + [CH3] | 307
C-S: [CH2]C(=NC)C(C)=O + C[S](=O)=O | 258

**CN=C(CS(C)=O)OC**

C-H: [CH2]S(=O)CC(=NC)OC + [H] | 425
C-H: [CH2]OC(CS(C)=O)=NC + [H] | 413
C-O: CN=[C]CS(C)=O + C[O] | 394
C-H: CN=C([CH]S(C)=O)OC + [H] | 391
C-C: CN=[C]OC + [CH2]S(C)=O | 388
C-H: [CH2]N=C(CS(C)=O)OC + [H] | 372
C-N: [CH3] + COC(=[N])CS(C)=O | 336
C-O: CN=C([O])CS(C)=O + [CH3] | 294
C-S: CN=C(C[S]=O)OC + [CH3] | 230
C-S: [CH2]C(=NC)OC + C[S]=O | 195

**CN=C(CS)OC**

C-H: [CH2]OC(CS)=NC + [H] | 414
C-O: CN=[C]CS + C[O] | 400
C-H: [CH2]N=C(CS)OC + [H] | 373
S-H: CN=C(C[S])OC + [H] | 366
C-C: CN=[C]OC + [CH2]S | 361
C-H: CN=C([CH]S)OC + [H] | 355
C-N: [CH3] + COC(=[N])CS | 331
C-O: CN=C([O])CS + [CH3] | 297
C-S: [CH2]C(=NC)OC + [SH] | 279